# Computed enthalpies of isomers (isolated molecules, 298.15 K, ±0.012 eV)

## C11H14N4O2

isomer: enthalpy above the lowest of these (eV)
O=C(N[C@@H]1C[C@H]2CCO[C@H]2N1)c1cccnn1: 0.049
O=C(N[C@@H]1C[C@@H]2CCO[C@H]2N1)c1cccnn1: 0.830
O=C(N[C@@H]1C[C@H]2CCO[C@@H]2N1)c1cccnn1: 0.754
O=C(N[C@@H]1C[C@@H]2CCO[C@@H]2N1)c1cccnn1: 0.000

## C3H4N2S

Sc1cn[nH]c1: 0.668
Sc1ncc[nH]1: 0.158
Nc1ccsn1: 0.000
Nc1cnsc1: 0.302
C#CNC(N)=S: 1.602